Calculated enthalpies of homolysis (gas phase, 298.15 K, from a machine-learned potential, ±0.6 kcal/mol):

CC(=O)NCOc1cccc(O)c1

bond  radicals formed                                enthalpy of homolysis (kcal/mol)
C-O   [CH2]NC(C)=O + [O]c1cccc(O)c1                  63.6
O-H   CC(=O)NCOc1cccc([O])c1 + hydrogen atom, [H]    88.1
C-C   methyl radical, [CH3] + O=[C]NCOc1cccc(O)c1    89.6
C-H   CC(=O)N[CH]Oc1cccc(O)c1 + hydrogen atom, [H]   96.3
C-N   acetyl radical, C[C]=O + [NH]COc1cccc(O)c1     97.3
C-N   CC([NH])=O + [CH2]Oc1cccc(O)c1                 97.4
C-H   [CH2]C(=O)NCOc1cccc(O)c1 + hydrogen atom, [H]  99.4
C-O   CC(=O)NC[O] + Oc1c[c]ccc1                      102.8
N-H   CC(=O)[N]COc1cccc(O)c1 + hydrogen atom, [H]    109.6
C-O   CC(=O)NCOc1c[c]ccc1 + hydroxyl radical, [OH]   112.1
C-H   CC(=O)NCOc1c[c]cc(O)c1 + hydrogen atom, [H]    112.7
C-H   CC(=O)NCOc1[c]c(O)ccc1 + hydrogen atom, [H]    113.3
C-H   CC(=O)NCOc1[c]ccc(O)c1 + hydrogen atom, [H]    114.4
C-H   CC(=O)NCOc1cc[c]c(O)c1 + hydrogen atom, [H]    114.9

COC(=O)c1cccc(NCOC(C)=O)c1

bond  radicals formed                                      enthalpy of homolysis (kcal/mol)
C-N   COC(=O)c1cccc([NH])c1 + [CH2]OC(C)=O                 79.0
C-O   [CH2]Nc1cccc(C(=O)OC)c1 + CC([O])=O                  85.3
C-O   methyl radical, [CH3] + CC(=O)OCNc1cccc(C([O])=O)c1  87.3
N-H   COC(=O)c1cccc([N]COC(C)=O)c1 + hydrogen atom, [H]    93.8
C-C   COC(=O)c1cccc(NCO[C]=O)c1 + methyl radical, [CH3]    94.2
C-H   COC(=O)c1cccc(N[CH]OC(C)=O)c1 + hydrogen atom, [H]   97.7
C-H   [CH2]C(=O)OCNc1cccc(C(=O)OC)c1 + hydrogen atom, [H]  98.9
C-H   [CH2]OC(=O)c1cccc(NCOC(C)=O)c1 + hydrogen atom, [H]  99.0
C-O   methoxy radical, C[O] + CC(=O)OCNc1cccc([C]=O)c1     100.4
C-O   COC(=O)c1cccc(NC[O])c1 + acetyl radical, C[C]=O      102.1
C-N   COC(=O)c1c[c]ccc1 + CC(=O)OC[NH]                     104.8
C-C   CO[C]=O + CC(=O)OCNc1c[c]ccc1                        107.9
C-H   COC(=O)c1c[c]cc(NCOC(C)=O)c1 + hydrogen atom, [H]    112.8
C-H   COC(=O)c1cc[c]c(NCOC(C)=O)c1 + hydrogen atom, [H]    112.9
C-H   COC(=O)c1[c]ccc(NCOC(C)=O)c1 + hydrogen atom, [H]    114.7
C-H   COC(=O)c1[c]c(NCOC(C)=O)ccc1 + hydrogen atom, [H]    114.7